**Effects of one substituent, calculated (gas phase, 298.15 K, ±2 kJ/mol)**

Bond dissociation enthalpy:

| substituent | molecule | product | bond dissociation enthalpy (kJ/mol) |
| --- | --- | --- | --- |
| nitro | CCC(N)C(=O)OC[N+](=O)[O-] | CC[C](N)C(=O)OC[N+](=O)[O-] + [H] | 326 |
| ethynyl | C#CCOC(=O)C(N)CC | C#CCOC(=O)[C](N)CC + [H] | 330 |
| benzyl | CCC(N)C(=O)OCCc1ccccc1 | CC[C](N)C(=O)OCCc1ccccc1 + [H] | 331 |
| formyl | CCC(N)C(=O)OCC=O | CC[C](N)C(=O)OCC=O + [H] | 331 |
| tert-butyl | CCC(N)C(=O)OCC(C)(C)C | CC[C](N)C(=O)OCC(C)(C)C + [H] | 333 |
| H | CCC(N)C(=O)OC | CC[C](N)C(=O)OC + [H] | 333 |
| isopropyl | CCC(N)C(=O)OCC(C)C | CC[C](N)C(=O)OCC(C)C + [H] | 336 |
| methylthio | CCC(N)C(=O)OCSC | CC[C](N)C(=O)OCSC + [H] | 336 |

Hydrogenation of the C=C bond with [H][H]:

| substituent | molecule | product | reaction enthalpy (kJ/mol) |
| --- | --- | --- | --- |
| H | C1=CC1c1ccco1 | c1coc(C2CC2)c1 | -224 |
| methoxymethyl | COCC1=CC1c1ccco1 | COCC1CC1c1ccco1 | -220 |
| methoxy | COC1=CC1c1ccco1 | COC1CC1c1ccco1 | -215 |
| 4-nitrophenyl | O=[N+]([O-])c1ccc(C2=CC2c2ccco2)cc1 | O=[N+]([O-])c1ccc(C2CC2c2ccco2)cc1 | -208 |
| 2-hydroxyethyl | OCCC1=CC1c1ccco1 | OCCC1CC1c1ccco1 | -205 |
| amino | NC1=CC1c1ccco1 | NC1CC1c1ccco1 | -197 |